Calculated geometry (isolated molecules, Å, at the energy minimum)

27
C8H15FN2O
H -0.842 -2.088 1.820
C -0.343 -1.608 0.977
H 3.064 -1.105 0.725
C 1.842 -0.096 -0.715
H 1.059 -0.272 1.956
N -1.808 0.347 1.607
C -1.511 1.320 -1.242
O -0.294 2.480 -2.941
H -0.838 3.437 -1.264
H -0.267 -2.344 0.177
H -1.881 0.656 -2.025
H -2.438 -0.229 2.149
H 2.019 -2.178 -0.210
H -1.088 0.664 2.245
H 0.505 0.389 -2.157
C 1.058 -1.229 1.422
C -0.852 2.512 -1.867
H -2.045 -0.858 -0.050
N 0.490 -0.086 -1.265
H 2.540 -0.232 -1.539
H 2.082 0.870 -0.245
C -1.216 -0.434 0.521
H -2.327 1.632 -0.592
F 1.488 -2.182 2.352
C 2.067 -1.211 0.295
H 0.021 1.286 0.263
C -0.485 0.558 -0.397
SMILES: N[C@@H]1C[C@@H](F)CCN[C@H]1CC=O

27
C8H15FN2O
H -2.074 -0.163 1.098
H 0.602 -1.237 -2.597
H -3.165 -0.345 -1.042
H 1.663 -1.389 -0.538
C -2.147 0.049 -1.045
H 2.676 0.340 -1.818
H 2.317 -0.530 1.694
N 2.207 0.561 -0.949
O -0.239 -0.033 3.377
H -0.401 1.609 1.313
C 0.476 -0.093 0.643
H 1.650 0.348 3.931
C -1.219 -1.049 -1.524
C 1.497 0.193 1.729
N -0.446 1.036 0.483
H 1.757 1.460 -1.089
C 0.177 -0.557 -1.857
H 0.081 0.419 -2.337
C 1.163 -0.427 -0.682
C 0.925 0.167 3.117
H -2.480 1.452 0.523
F -1.773 -1.562 -2.704
H -0.092 -0.978 0.962
H -1.193 -1.884 -0.819
C -1.834 0.594 0.340
H -2.105 0.857 -1.778
H 1.979 1.161 1.570
SMILES: N[C@@H]1C[C@H](F)CCN[C@@H]1CC=O

27
C8H15FN2O
C 1.421 -1.918 -0.084
N -1.661 1.157 -1.220
H 0.352 1.561 -0.987
C -0.944 1.513 1.433
N 1.136 0.270 1.039
H -0.720 1.390 2.497
H 0.459 -2.432 -0.054
C 1.636 -1.093 1.183
C 1.486 -1.096 -1.357
C -2.449 1.478 1.308
H 2.293 -0.364 -1.310
O -3.091 0.464 1.453
H 1.302 0.775 1.897
H 1.177 -1.624 2.027
H -1.666 1.489 -2.175
H -0.565 2.485 1.115
C -0.318 0.708 -0.851
H -2.314 0.381 -1.178
H 2.188 -2.691 -0.138
H 2.704 -1.016 1.388
C 0.166 -0.447 -1.729
F 1.800 -1.972 -2.406
H -0.822 -0.531 0.856
H -0.597 -1.233 -1.725
H 0.247 -0.087 -2.756
C -0.268 0.394 0.649
H -2.952 2.440 1.127
SMILES: N[C@@H]1C[C@H](F)CCN[C@H]1CC=O